**Reaction enthalpies from bond strengths (computed, isolated molecules, 298.15 K, bond dissociation enthalpies in kJ/mol, from a machine-learned potential, ±2 kJ/mol)**

Nc1c[nH]c(C=NO)n1 + hydrogen peroxide, OO -> ON=Cc1nc(O)c[nH]1 + hydroxylamine, NO; broken C-N in Nc1c[nH]c(C=NO)n1 455.1, O-O in hydrogen peroxide, OO 209.5; formed C-O in ON=Cc1nc(O)c[nH]1 491.4, N-O in hydroxylamine, NO 265.9; ΔH 664.6 - 757.3 = -92.7 kJ/mol